Distorted molecules, calculated forces (kJ/mol/nm, ±9) and positions (nm). Atoms in the order of the SMILES, hydrogens last

C=C[C@H]1N[C@@H]1C(C)(C)C

Energy above the relaxed shape: 461.9 kJ/mol

24
forces, positions
C -8162 1343 -6267 -0.1843 -0.1922 -0.2352
C 8220 -4336 6452 -0.0941 -0.1946 -0.1547
C -5551 1287 -141 0.0069 -0.0920 -0.1188
N 1179 -983 2916 -0.0197 0.0480 -0.1685
C 8760 1955 -1748 -0.0441 0.0001 -0.0162
C -2243 3376 -7041 0.0581 0.0637 0.0998
C 503 -5962 11889 0.1943 0.0778 0.0312
C -7514 -2500 -5262 0.0176 0.2127 0.1125
C 779 -1662 2404 0.0364 -0.0108 0.2174
H 372 -953 473 -0.2141 -0.1000 -0.2924
H 270 205 -385 -0.2552 -0.2749 -0.2408
H -400 3303 -721 -0.0727 -0.3108 -0.1083
H 3469 -778 24 0.1014 -0.1237 -0.1161
H -835 -216 -540 -0.1128 0.0532 -0.2032
H -6519 -125 1735 -0.1310 0.0113 0.0203
H 564 587 -870 0.2331 -0.0258 0.0409
H 337 -189 -862 0.2488 0.1345 0.1103
H -21 4064 -8626 0.1974 0.1190 -0.0500
H 2808 2909 3481 0.0635 0.2597 0.1840
H 2546 71 -240 -0.1021 0.2131 0.1425
H 1214 -1010 2568 0.0022 0.2650 0.0042
H -490 86 611 0.0758 -0.1121 0.1969
H 893 -111 -414 -0.0693 -0.0102 0.2540
H -178 -358 562 0.1013 0.0356 0.2922

Bond to hydrogen, length, relaxed length, force on H away from its neighbour:
C1–H10 0.1125 0.1081 -1120
C1–H11 0.1091 0.1079 -311
C2–H12 0.1269 0.1085 -3355
C3–H13 0.0997 0.1083 3536
N4–H14 0.0995 0.1012 958
C5–H15 0.0949 0.1087 6621
C7–H16 0.1111 0.1090 -427
C7–H17 0.1115 0.1091 -543
C7–H18 0.0911 0.1088 9525
C8–H19 0.0971 0.1090 5299
C8–H20 0.1234 0.1091 -2528
C8–H21 0.1212 0.1090 -2884
C9–H22 0.1106 0.1092 -367
C9–H23 0.1119 0.1092 -980
C9–H24 0.1094 0.1091 127

C[Si](C)(C)/C=N/C(=O)CF

Energy above the relaxed shape: 39.2 kJ/mol

22
forces, positions
C -1896 300 386 -0.1879 0.1691 -0.0494
Si 237 -635 1090 -0.1289 -0.0027 -0.0260
C 1396 882 174 -0.2502 -0.1034 0.0796
C 2569 -97 -378 -0.0934 -0.0869 -0.1847
C 1131 -1989 -3095 0.0333 0.0115 0.0762
N -2979 696 -180 0.1454 -0.0412 0.0311
C 579 -570 2040 0.2577 -0.0358 0.1055
O -56 252 -582 0.2711 -0.0919 0.2136
C 1384 560 -1098 0.3728 0.0325 0.0443
F -308 12 -153 0.3364 0.1249 -0.0519
H 459 436 -563 -0.1201 0.2296 -0.1048
H 873 65 151 -0.2877 0.1665 -0.1009
H 256 -290 -163 -0.2099 0.2220 0.0449
H -150 -24 -47 -0.2643 -0.0541 0.1760
H 8 -372 -8 -0.2085 -0.2010 0.0987
H -1001 -185 -373 -0.3424 -0.1110 0.0283
H -941 -419 574 -0.0151 -0.0298 -0.2437
H -220 390 244 -0.0458 -0.1858 -0.1709
H -1196 38 -744 -0.1763 -0.1046 -0.2469
H 136 1120 2026 0.0358 0.0636 0.1654
H -217 -43 170 0.4382 -0.0404 -0.0052
H -66 -124 529 0.4330 0.0871 0.1154

Bond to hydrogen, length, relaxed length, force on H away from its neighbour:
C1–H11 0.1064 0.1090 833
C1–H12 0.1123 0.1092 -846
C1–H13 0.1103 0.1091 -329
C3–H14 0.1092 0.1091 -33
C3–H15 0.1078 0.1091 338
C3–H16 0.1058 0.1091 1067
C4–H17 0.1135 0.1090 -1159
C4–H18 0.1106 0.1090 -413
C4–H19 0.1051 0.1090 1377
C5–H20 0.1033 0.1099 2317
C9–H21 0.1097 0.1090 -177
C9–H22 0.1080 0.1088 249